**Calculated conformers (gas phase, atoms numbered as in the SMILES, hydrogens last, machine-learned potential, ±0.1 kcal/mol)**

COCC#CCC(=O)OC:

conformer	shape	energy above the lowest (kcal/mol)
1	C1-O2-C3-C4 -64°; C5-C6-C7-O8 -6°; C6-C7-O9-C10 179°	0.00
2	C1-O2-C3-C4 66°; C5-C6-C7-O8 1°; C6-C7-O9-C10 -180°	0.59
3	C1-O2-C3-C4 64°; C5-C6-C7-O8 -122°; C6-C7-O9-C10 -180°	0.60
4	C1-O2-C3-C4 66°; C5-C6-C7-O8 0°; C6-C7-O9-C10 180°	0.72
5	C1-O2-C3-C4 -66°; C5-C6-C7-O8 -124°; C6-C7-O9-C10 179°	0.80

C[C@H](C[Si](C)(C)C)[C@H](Sc1cnns1)C(=O)Oc1nnon1:

conformer	shape	energy above the lowest (kcal/mol)
1	C1-C2-C3-Si4 88°; C2-C3-Si4-C5 -58°; C1-C2-C8-S9 -58°; C2-C8-S9-C10 -57°; C8-S9-C10-C11 -101°	0.00
2	C1-C2-C3-Si4 66°; C2-C3-Si4-C5 -88°; C1-C2-C8-S9 -61°; C2-C8-S9-C10 169°; C8-S9-C10-C11 107°	1.12
3	C1-C2-C3-Si4 86°; C2-C3-Si4-C5 -179°; C1-C2-C8-S9 -66°; C2-C8-S9-C10 155°; C8-S9-C10-C11 19°	1.32
4	C1-C2-C3-Si4 64°; C2-C3-Si4-C5 37°; C1-C2-C8-S9 -67°; C2-C8-S9-C10 150°; C8-S9-C10-C11 -127°	1.72
5	C1-C2-C3-Si4 73°; C2-C3-Si4-C5 -76°; C1-C2-C8-S9 -66°; C2-C8-S9-C10 150°; C8-S9-C10-C11 -138°	1.90

CO/C(CC=O)=N/CCCl:

conformer	shape	energy above the lowest (kcal/mol)
1	C1-O2-C3-C4 178°; O2-C3-C4-C5 -102°; C3-C4-C5-O6 -8°; C3-N7-C8-C9 113°; N7-C8-C9-Cl10 -70°	0.00
2	C1-O2-C3-C4 177°; O2-C3-C4-C5 -103°; C3-C4-C5-O6 -6°; C3-N7-C8-C9 -117°; N7-C8-C9-Cl10 -177°	0.37
3	C1-O2-C3-C4 176°; O2-C3-C4-C5 -92°; C3-C4-C5-O6 -141°; C3-N7-C8-C9 -121°; N7-C8-C9-Cl10 67°	0.49
4	C1-O2-C3-C4 176°; O2-C3-C4-C5 -85°; C3-C4-C5-O6 -124°; C3-N7-C8-C9 -173°; N7-C8-C9-Cl10 -179°	1.21

NC[C@H]1CC[C@H](CCl)C1=O:

conformer	shape	energy above the lowest (kcal/mol)
1	H11-N1-C2-C3 -79°; N1-C2-C3-C4 -65°; C5-C6-C7-Cl8 -57°	0.00
2	H11-N1-C2-C3 163°; N1-C2-C3-C4 -65°; C5-C6-C7-Cl8 66°	0.30
3	H11-N1-C2-C3 -180°; N1-C2-C3-C4 169°; C5-C6-C7-Cl8 -57°	0.62
4	H11-N1-C2-C3 180°; N1-C2-C3-C4 168°; C5-C6-C7-Cl8 65°	0.71
5	H11-N1-C2-C3 -65°; N1-C2-C3-C4 174°; C5-C6-C7-Cl8 -57°	0.97

NC[C@H]1CC[C@@H](CCl)C1=O:

conformer	shape	energy above the lowest (kcal/mol)
1	H11-N1-C2-C3 66°; N1-C2-C3-C4 171°; C5-C6-C7-Cl8 54°	0.00
2	H11-N1-C2-C3 -82°; N1-C2-C3-C4 -60°; C5-C6-C7-Cl8 -67°	0.24
3	H11-N1-C2-C3 -73°; N1-C2-C3-C4 -58°; C5-C6-C7-Cl8 53°	0.44
4	H11-N1-C2-C3 -172°; N1-C2-C3-C4 65°; C5-C6-C7-Cl8 56°	0.52
5	H11-N1-C2-C3 57°; N1-C2-C3-C4 -63°; C5-C6-C7-Cl8 53°	0.55

O=C(O)CC(O)(O)Oc1ccccc1:

conformer	shape	energy above the lowest (kcal/mol)
1	O1-C2-O3-H15 0°; O1-C2-C4-C5 -33°; C2-C4-C5-O6 59°; C4-C5-O6-H18 -50°; C4-C5-O7-H19 -158°; hydrogen bond O6-H···O1 1.95 Å	0.00
2	O1-C2-O3-H15 0°; O1-C2-C4-C5 -31°; C2-C4-C5-O6 56°; C4-C5-O6-H18 -49°; C4-C5-O7-H19 166°; hydrogen bond O6-H···O1 1.93 Å	0.38
3	O1-C2-O3-H15 -1°; O1-C2-C4-C5 -20°; C2-C4-C5-O6 58°; C4-C5-O6-H18 -61°; C4-C5-O7-H19 -166°; hydrogen bond O6-H···O1 2.04 Å	0.72
4	O1-C2-O3-H15 0°; O1-C2-C4-C5 34°; C2-C4-C5-O6 -57°; C4-C5-O6-H18 47°; C4-C5-O7-H19 -174°; hydrogen bond O6-H···O1 1.91 Å	0.98